Calculated bond strengths (gas phase, 298.15 K, ±1.8 kJ/mol)

BrC1C=COC=C1

bond	radicals formed	bond dissociation enthalpy (kJ/mol)
C-Br	bromine atom ([Br]) + [CH]1C=COC=C1	202.0
C-H	Br[C]1C=COC=C1 + hydrogen atom ([H])	332.5
C-H	BrC1[C]=COC=C1 + hydrogen atom ([H])	481.9
C-H	BrC1C=[C]OC=C1 + hydrogen atom ([H])	478.6

NC#CC1CCCCC1

bond	radicals formed	bond dissociation enthalpy (kJ/mol)
C-N	amino radical ([NH2]) + [C]#CC1CCCCC1	496.5
C-C	[C]#CN + [CH]1CCCCC1	451.0
N-H	[NH]C#CC1CCCCC1 + hydrogen atom ([H])	354.9
C-H	NC#C[C]1CCCCC1 + hydrogen atom ([H])	362.3
C-H	NC#CC1[CH]CCCC1 + hydrogen atom ([H])	417.9
C-H	NC#CC1C[CH]CCC1 + hydrogen atom ([H])	414.0
C-H	NC#CC1CC[CH]CC1 + hydrogen atom ([H])	414.8

FC#CCC1CO1

bond	radicals formed	bond dissociation enthalpy (kJ/mol)
C-F	fluorine atom ([F]) + [C]#CCC1CO1	538.8
C-C	[C]#CF + [CH2]C1CO1	506.1
C-C	[CH2]C#CF + [CH]1CO1	359.0
C-H	FC#C[CH]C1CO1 + hydrogen atom ([H])	373.3
C-H	FC#CC[C]1CO1 + hydrogen atom ([H])	432.4
C-H	FC#CCC1[CH]O1 + hydrogen atom ([H])	435.9